Enthalpies of isomers of C15H22N2O2S (calculated, gas phase, 298.15 K, machine-learned potential, ±4 kJ/mol)

isomer                                                         relative enthalpy (kJ/mol)
O=S(=O)(Nc1cccnc1)[C@@H]1CC[C@H]2CCCC[C@@H]2C1                 0.0
O=S(=O)(N[C@@H]1CC[C@@H]2CCCC[C@H]2C1)c1ccncc1                 20.1
O=S(=O)(N[C@@H]1CNC[C@@H]2CCCC[C@H]21)c1ccccc1                 32.6
O[C@@H](c1cnc[nH]1)[C@@H]1C[C@H]2C[C@@H]3COCC[C@@H]3[C@H]2CS1  51.6
CC(C)[C@@H]1CN[C@@H]2CC[C@@]21NS(=O)(=O)c1ccccc1               127.4
c1nc(C[C@@]23CCC[C@@H]2S[C@H]2CCCOC[C@@H]2C3)no1               154.5
CN(c1ccccc1)[C@@H]1OCC[C@H]2NCCCO[C@H]2S1                      190.4
CO[C@@H](O)[C@@H]([C@H]1CC[C@@H]1C#Cc1ncsn1)C(C)(C)C           300.6